**Bond lengths and angles, calculated (gas phase, atoms numbered as in the SMILES, hydrogens last)**

C[C@@H](C1CCCCC1)[C@H]1CC[C@@H]2CCCCC[C@@H]2C1:

bond: length (Å)
C1-C2: 1.529
C2-C3: 1.541
C3-C4: 1.532
C4-C5: 1.525
C5-C6: 1.522
C6-C7: 1.522
C7-C8: 1.526
C2-C9: 1.541
C9-C10: 1.533
C10-C11: 1.523
C11-C12: 1.538
C12-C13: 1.532
C13-C14: 1.528
C14-C15: 1.523
C15-C16: 1.526
C16-C17: 1.530
C17-C18: 1.527
C18-C19: 1.529
C8-C3: 1.531
C19-C9: 1.544
C18-C12: 1.547
C1-H20: 1.088
C1-H21: 1.092
C1-H22: 1.089
C2-H23: 1.099
C3-H24: 1.098
C4-H25: 1.097
C4-H26: 1.089
C5-H27: 1.095
C5-H28: 1.091
C6-H29: 1.094
C6-H30: 1.091
C7-H31: 1.091
C7-H32: 1.095
C8-H33: 1.097
C8-H34: 1.090
C9-H35: 1.092
C10-H36: 1.091
C10-H37: 1.094
C11-H38: 1.092
C11-H39: 1.096
C12-H40: 1.095
C13-H41: 1.093
C13-H42: 1.095
C14-H43: 1.092
C14-H44: 1.095
C15-H45: 1.094
C15-H46: 1.092
C16-H47: 1.095
C16-H48: 1.091
C17-H49: 1.095
C17-H50: 1.093
C18-H51: 1.094
C19-H52: 1.093
C19-H53: 1.094

angle: value (degrees)
C1-C2-C3: 111.5
C1-C2-C9: 112.2
C3-C2-C9: 112.8
C2-C3-C4: 111.5
C2-C3-C8: 112.2
C4-C3-C8: 109.4
C3-C4-C5: 112.8
C4-C5-C6: 111.4
C5-C6-C7: 110.1
C6-C7-C8: 111.4
C7-C8-C3: 112.7
C2-C9-C10: 114.0
C2-C9-C19: 112.7
C10-C9-C19: 109.9

C[C@@H](C1CCCCC1)[C@@H]1CCCCO1:

bond: length (Å)
C1-C2: 1.528
C2-C3: 1.542
C3-C4: 1.532
C4-C5: 1.525
C5-C6: 1.523
C6-C7: 1.523
C7-C8: 1.526
C2-C9: 1.527
C9-C10: 1.523
C10-C11: 1.526
C11-C12: 1.525
C12-C13: 1.518
C13-O14: 1.416
C8-C3: 1.530
O14-C9: 1.424
C1-H15: 1.088
C1-H16: 1.087
C1-H17: 1.090
C2-H18: 1.097
C3-H19: 1.096
C4-H20: 1.090
C4-H21: 1.096
C5-H22: 1.094
C5-H23: 1.091
C6-H24: 1.091
C6-H25: 1.094
C7-H26: 1.094
C7-H27: 1.091
C8-H28: 1.097
C8-H29: 1.090
C9-H30: 1.099
C10-H31: 1.091
C10-H32: 1.092
C11-H33: 1.090
C11-H34: 1.094
C12-H35: 1.092
C12-H36: 1.092
C13-H37: 1.099
C13-H38: 1.088

angle: value (degrees)
C1-C2-C3: 110.8
C1-C2-C9: 111.1
C3-C2-C9: 112.5
C2-C3-C4: 110.8
C2-C3-C8: 113.8
C4-C3-C8: 108.9
C3-C4-C5: 112.3
C4-C5-C6: 111.1
C5-C6-C7: 110.4
C6-C7-C8: 111.9
C7-C8-C3: 111.9
C2-C9-C10: 114.8
C2-C9-O14: 107.8
C10-C9-O14: 110.3

C[C@@H](C1CCCCC1)[C@H]1CCCCO1:

bond: length (Å)
C1-C2: 1.529
C2-C3: 1.538
C3-C4: 1.532
C4-C5: 1.525
C5-C6: 1.522
C6-C7: 1.522
C7-C8: 1.526
C2-C9: 1.530
C9-C10: 1.524
C10-C11: 1.526
C11-C12: 1.524
C12-C13: 1.518
C13-O14: 1.416
C8-C3: 1.531
O14-C9: 1.425
C1-H15: 1.088
C1-H16: 1.088
C1-H17: 1.092
C2-H18: 1.096
C3-H19: 1.098
C4-H20: 1.089
C4-H21: 1.096
C5-H22: 1.095
C5-H23: 1.091
C6-H24: 1.094
C6-H25: 1.091
C7-H26: 1.095
C7-H27: 1.091
C8-H28: 1.091
C8-H29: 1.096
C9-H30: 1.098
C10-H31: 1.092
C10-H32: 1.092
C11-H33: 1.090
C11-H34: 1.094
C12-H35: 1.092
C12-H36: 1.091
C13-H37: 1.088
C13-H38: 1.099

angle: value (degrees)
C1-C2-C3: 112.0
C1-C2-C9: 110.9
C3-C2-C9: 112.9
C2-C3-C4: 110.9
C2-C3-C8: 112.7
C4-C3-C8: 109.5
C3-C4-C5: 112.6
C4-C5-C6: 111.2
C5-C6-C7: 110.1
C6-C7-C8: 111.5
C7-C8-C3: 112.6
C2-C9-C10: 114.9
C2-C9-O14: 106.8
C10-C9-O14: 110.4